## Electron affinities of radicals, calculated (gas phase, 298.15 K, ±2 kJ/mol)

radical: anion, electron affinity (kJ/mol)
[CH2]C(=O)Oc1cccc(C2CC2)n1: [CH2-]C(=O)Oc1cccc(C2CC2)n1, 221
[CH2]C(=O)C=N: [CH2-]C(=O)C=N, 236
[O]OC(=O)C1CCCC1: O=C(O[O-])C1CCCC1, 234
O=C(OO)[C]1CCCC1: O=C(OO)[C-]1CCCC1, 178
[CH2]C(=O)c1cccc(Cc2ccc(C#N)cc2)c1: [CH2-]C(=O)c1cccc(Cc2ccc(C#N)cc2)c1, 224
CC1([CH]C#N)OCCO1: CC1([CH-]C#N)OCCO1, 181
CN(C)C1=Cc2cccc(C3CC3)c2[N]1: CN(C)c1cc2cccc(C3CC3)c2[n-]1, 209
[C]#CC1CCCCO1: [C-]#CC1CCCCO1, 303
C[N]CCN: C[N-]CCN, 85
CNCC[NH]: CNCC[NH-], 90